**Electron affinities of radicals (calculated, gas phase, 298.15 K, from a machine-learned potential, ±2 kJ/mol)**

radical: anion | electron affinity (kJ/mol)
CCCC=CC(=O)[CH]O: CCCC=CC(=O)[CH-]O | 159
CCCC=CC(=O)C[O]: CCCC=CC(=O)C[O-] | 223